**Isomers (computed, gas phase, 298.15 K)**

C12H12FN3O3 (±0.8 kcal/mol)

isomer	relative enthalpy (kcal/mol)
COC(=O)c1cc(C)cc(OCc2[nH]nnc2F)c1	0.0
COc1cc([C@H](C)c2onc3c2OCC3)nc(F)n1	19.2

C9H13NO2 (±0.5 kcal/mol)

isomer	relative enthalpy (kcal/mol)
C=CC[C@H](C)OC(=O)CCC#N	0.0
C=C(C)/C=N/C(=O)CCC(C)=O	4.2
C=CCCC(=O)/N=C\CC(C)=O	14.4
CC(=O)CCC(=O)/N=C/C1CC1	14.9
C#CCCNC(=O)CCC(C)=O	17.3
C#CCCC(=O)NCCC(C)=O	17.6
CC#CCNC(=O)CCC(C)=O	17.7
CC#CCC(=O)N(C)C[C@H]1CO1	54.4

C6H12N2O2S (±0.5 kcal/mol)

isomer	relative enthalpy (kcal/mol)
CS[C@H]1CO[C@H](NC(C)=O)N1	0.0
O/N=C\N[C@H]1CSCC[C@@H]1O	31.6

C8H11N (±0.4 kcal/mol)

isomer	relative enthalpy (kcal/mol)
N#CC[C@H]1CC=CCC1	0.0
N#CC[C@H]1C=CCCC1	0.6
C=C(C)C1C=CNC=C1	20.2
C=CCC1C=CNC=C1	23.8
C=C[C@@H]1C=C[C@@H](N)C=C1	26.3
C1=CC(C2CC2)C=CN1	29.7
C#C[C@H]1C=CCC[C@@H]1N	37.9
C#CC[C@H]1C=C1N(C)C	93.6

C21H27N (±0.3 kcal/mol)

isomer	relative enthalpy (kcal/mol)
c1ccc2ncc(CCC[C@H]3CC[C@H]4CCCC[C@H]34)cc2c1	0.0
c1ccc2ncc(CCC[C@H]3CC[C@@H]4CCCC[C@@H]43)cc2c1	0.5
c1ccc2ncc(CCC[C@H]3CC[C@@H]4CCCC[C@H]43)cc2c1	1.5
c1ccc2ncc(CCC[C@H]3CC[C@H]4CCCC[C@@H]34)cc2c1	1.6

C5H6N2O (±0.4 kcal/mol)

isomer	relative enthalpy (kcal/mol)
Cc1nccc(O)n1	0.0
N#C[C@H]1CCC(=O)N1	6.8
N#CC/C=C/C(N)=O	13.9
CCC(O)(C#N)C#N	32.1
N#CCC(=C=O)CN	40.5
O/N=C/n1cccc1	56.7